Reaction thermochemistry (computed, isolated molecules, 298.15 K, from a machine-learned potential, ±0.02 eV):

| reaction | reaction enthalpy (eV) |
| --- | --- |
| CN=CCC(C)=O + ClCl → CC(=O)CC=NCCl + Cl | -1.218 |
| C=CCC(=O)Cl + [H][H] → CCCC(=O)Cl | -1.370 |
| CNC1CCOCC1 + ClCl → CNC1CCOCC1Cl + Cl | -1.353 |
| CN(C)C1=CCCC1 + O → CN(C)C1CCCC1O | -0.276 |
| C#CCC=NCC#N + O → C#CCC=NCC(N)=O | -0.968 |
| OCc1nnn[nH]1 + C → CO + Cc1nnn[nH]1 | 0.172 |
| N#CCC1CN1 + O → NC(=O)CC1CN1 | -0.842 |
| C#CCO[SiH3] + [H][H] → C=CCO[SiH3] | -1.858 |